# Calculated effects of one substituent (gas phase, 298.15 K, ±0.5 kcal/mol)

## Imine formation with methylamine with CN

substituent	molecule	product	reaction enthalpy (kcal/mol)
carboxymethyl	O=C(O)CCC(=O)CCO	CN=C(CCO)CCC(=O)O + O	-2.0
nitro	O=C(CCO)C[N+](=O)[O-]	CN=C(CCO)C[N+](=O)[O-] + O	-1.2
carbamoyl	NC(=O)CC(=O)CCO	CN=C(CCO)CC(N)=O + O	-1.0
ethyl	CCCC(=O)CCO	CCCC(CCO)=NC + O	-0.4
methoxymethyl	COCCC(=O)CCO	CN=C(CCO)CCOC + O	-0.3
methylthio	CSCC(=O)CCO	CN=C(CCO)CSC + O	0.0
allyl	C=CCCC(=O)CCO	C=CCCC(CCO)=NC + O	0.1
propargyl	C#CCCC(=O)CCO	C#CCCC(CCO)=NC + O	0.4

## Proton affinity

substituent	molecule	product	proton affinity (kcal/mol)
formyl	NC(=O)c1cc(C=O)ccn1	NC(=O)c1cc(C=O)cc[nH+]1	215.0
carboxy	NC(=O)c1cc(C(=O)O)ccn1	NC(=O)c1cc(C(=O)O)cc[nH+]1	216.9
mercapto	NC(=O)c1cc(S)ccn1	NC(=O)c1cc(S)cc[nH+]1	221.8
acetoxy	CC(=O)Oc1ccnc(C(N)=O)c1	CC(=O)Oc1cc[nH+]c(C(N)=O)c1	223.4
hydroxymethyl	NC(=O)c1cc(CO)ccn1	NC(=O)c1cc(CO)cc[nH+]1	224.9
methylthio	CSc1ccnc(C(N)=O)c1	CSc1cc[nH+]c(C(N)=O)c1	225.4
benzyl	NC(=O)c1cc(Cc2ccccc2)ccn1	NC(=O)c1cc(Cc2ccccc2)cc[nH+]1	226.7
amino	NC(=O)c1cc(N)ccn1	NC(=O)c1cc(N)cc[nH+]1	230.2